**Conformers (calculated, isolated molecules, atoms numbered as in the SMILES, hydrogens last, ±0.4 kJ/mol)**

C1C[C@H]2SC[C@H]3C[C@H]3CC[C@@H]2CS1:

| conformer | shape | relative energy (kJ/mol) |
| --- | --- | --- |
| 1 | S4 on C3 equatorial; C10 on C11 equatorial | 0.00 |
| 2 | S4 on C3 equatorial; C10 on C11 equatorial | 2.06 |
| 3 | S4 on C3 equatorial; C10 on C11 equatorial | 6.67 |
| 4 | differs in other angles | 20.30 |
| 5 | differs in other angles | 31.07 |

C1C[C@H]2SC[C@H]3C[C@@H]3CC[C@@H]2CS1:

| conformer | shape | relative energy (kJ/mol) |
| --- | --- | --- |
| 1 | S4 on C3 equatorial; C10 on C11 equatorial | 0.00 |
| 2 | S4 on C3 equatorial; C10 on C11 equatorial | 3.35 |
| 3 | differs in other angles | 10.31 |
| 4 | differs in other angles | 12.73 |

C1C[C@H]2SC[C@@H]3C[C@H]3CC[C@@H]2CS1:

| conformer | shape | relative energy (kJ/mol) |
| --- | --- | --- |
| 1 | differs in other angles | 0.00 |
| 2 | differs in other angles | 3.56 |
| 3 | differs in other angles | 13.79 |

C1C[C@H]2SC[C@H]3CCSCC[C@]32C1:

| conformer | shape | relative energy (kJ/mol) |
| --- | --- | --- |
| 1 | differs in other angles | 0.00 |
| 2 | differs in other angles | 0.36 |
| 3 | differs in other angles | 6.12 |